Calculated positions (Å) and forces (eV/Å, ±0.009), one bond to hydrogen stretched or pressed. Atoms in the order of the SMILES, hydrogens last

molecule                                bond    relaxed length (Å)  length (Å)  force on H, away from its neighbour (eV/Å)  energy above the relaxed shape (eV)
Cc1ccc(CO[SiH2]CCl)cc1                  C6–H18  1.092               1.420       -4.257                                      0.952
C[Si](C)(C)[C@@H](O)C(=O)C[N+](=O)[O-]  C9–H25  1.087               1.196       -2.730                                      0.166
COCc1ccc(CC(=O)O)cc1                    C3–H17  1.096               1.315       -3.674                                      0.496
C=CCN(C)/C=C/C(F)F                      C1–H12  1.081               1.405       -4.799                                      1.049
Nc1nc(=O)[nH]cc1C1CC1                   N1–H13  1.003               1.303       -5.837                                      1.187
CS/C=C/[C@@H]1C[C@H]1B(O)O              C4–H15  1.086               1.194       -2.702                                      0.162

Cc1ccc(CO[SiH2]CCl)cc1:

25
positions, forces
C 1.260 -3.101 -1.228 0.028 -0.001 0.032
C 0.408 -1.901 -0.928 -0.001 0.009 -0.011
C -0.443 -1.877 0.172 -0.025 0.023 0.016
C -1.244 -0.767 0.434 0.064 -0.063 -0.025
C -1.208 0.344 -0.401 -0.205 -0.101 0.350
C -1.985 1.586 -0.070 -2.088 -0.372 2.516
O -1.137 2.632 0.401 -0.452 -0.380 -0.163
Si -0.108 2.450 1.666 0.062 -0.055 0.129
C 1.458 1.524 1.207 -0.014 -0.020 -0.002
Cl 2.502 1.563 2.670 -0.009 0.008 -0.002
C -0.359 0.323 -1.510 -0.061 0.110 0.010
C 0.436 -0.782 -1.767 0.019 -0.035 -0.011
H 0.855 -3.662 -2.070 -0.008 -0.010 -0.015
H 1.309 -3.770 -0.371 -0.002 0.010 -0.016
H 2.276 -2.804 -1.488 -0.005 -0.002 -0.002
H -0.478 -2.730 0.838 0.002 0.000 -0.009
H -1.889 -0.761 1.303 -0.015 0.022 -0.013
H -2.971 1.293 0.909 2.932 0.826 -2.974
H -2.487 1.976 -0.954 -0.230 -0.007 0.234
H -0.764 1.706 2.762 -0.008 0.015 -0.019
H 0.264 3.807 2.083 -0.001 0.010 -0.011
H 1.290 0.480 0.956 0.002 0.012 0.001
H 2.011 1.998 0.401 0.014 0.006 -0.010
H -0.316 1.186 -2.162 0.008 -0.007 -0.010
H 1.093 -0.781 -2.628 -0.009 0.004 0.005

C[Si](C)(C)[C@@H](O)C(=O)C[N+](=O)[O-]:

25
positions, forces
C -1.619 -1.420 0.218 0.007 0.012 0.003
Si 0.191 -1.057 0.422 -0.003 0.009 -0.021
C 1.235 -2.595 0.381 0.030 0.016 0.012
C 0.510 -0.089 1.988 0.020 -0.025 -0.001
C 0.738 -0.058 -1.142 -0.039 -0.012 0.024
O 0.591 -0.939 -2.240 0.021 -0.003 0.019
C -0.086 1.160 -1.337 0.074 0.072 -0.028
O -0.968 1.207 -2.167 -0.022 -0.010 -0.006
C 0.225 2.364 -0.461 1.335 1.609 -1.337
N -1.049 3.028 -0.078 0.024 0.116 -0.066
O -1.275 4.137 -0.524 -0.024 -0.009 0.018
O -1.782 2.389 0.664 0.041 -0.026 -0.009
H -1.811 -1.918 -0.732 0.001 -0.007 -0.008
H -2.208 -0.502 0.250 -0.001 0.001 0.002
H -1.970 -2.073 1.017 -0.006 -0.006 0.009
H 0.938 -3.281 1.175 -0.003 -0.002 0.004
H 2.291 -2.359 0.521 -0.020 -0.006 -0.004
H 1.124 -3.103 -0.575 -0.004 -0.005 -0.008
H 1.528 0.302 2.031 -0.007 -0.001 0.000
H 0.386 -0.750 2.849 -0.004 0.004 -0.001
H -0.193 0.735 2.105 -0.008 0.016 0.001
H 1.789 0.231 -1.026 0.022 0.011 -0.004
H -0.129 -0.573 -2.771 -0.018 0.011 -0.014
H 0.728 2.083 0.459 0.061 0.041 -0.001
H 0.874 3.154 -1.082 -1.476 -1.807 1.417

COCc1ccc(CC(=O)O)cc1:

25
positions, forces
C 3.298 -1.530 1.283 0.043 -0.046 -0.060
O 2.247 -1.712 2.207 -0.094 0.440 0.095
C 1.465 -0.547 2.359 1.935 2.115 0.723
C 0.662 -0.204 1.128 0.185 0.211 0.053
C 0.621 1.097 0.636 -0.042 0.048 -0.060
C -0.142 1.410 -0.484 0.019 -0.028 0.046
C -0.866 0.418 -1.140 -0.017 -0.008 -0.020
C -1.712 0.767 -2.342 0.009 -0.034 -0.024
C -2.993 1.420 -1.892 -0.055 0.039 0.016
O -3.171 2.605 -1.787 0.017 -0.036 -0.008
O -3.935 0.509 -1.574 0.037 -0.011 -0.014
C -0.820 -0.888 -0.653 0.000 0.042 0.013
C -0.066 -1.195 0.472 0.028 -0.035 0.027
H 3.950 -0.707 1.592 -0.037 0.003 0.027
H 2.919 -1.321 0.280 0.001 0.008 0.000
H 3.870 -2.453 1.266 -0.008 -0.011 -0.006
H 2.225 0.476 2.685 -2.152 -2.837 -0.904
H 0.798 -0.753 3.195 0.137 0.149 0.064
H 1.193 1.873 1.128 0.006 -0.025 0.010
H -0.173 2.427 -0.853 -0.002 0.001 -0.004
H -1.946 -0.130 -2.912 0.008 0.023 0.015
H -1.193 1.479 -2.979 0.003 -0.002 -0.001
H -4.696 1.007 -1.250 -0.014 0.014 0.009
H -1.382 -1.664 -1.155 -0.002 -0.004 0.005
H -0.026 -2.211 0.841 -0.003 -0.015 -0.001

C=CCN(C)/C=C/C(F)F:

21
positions, forces
C 0.916 -0.123 3.260 -2.353 0.981 3.268
C 0.355 -0.534 2.126 -0.347 0.075 0.303
C 1.134 -0.900 0.897 0.114 0.031 -0.026
N 0.791 -0.085 -0.260 -0.001 -0.014 0.028
C 1.088 1.326 -0.157 0.029 0.008 -0.008
C -0.303 -0.455 -0.993 0.004 -0.028 0.014
C -1.076 0.338 -1.755 0.001 0.054 -0.014
C -2.152 -0.254 -2.567 -0.009 -0.011 -0.023
F -3.361 0.317 -2.280 0.000 0.004 0.008
F -1.955 -0.024 -3.903 0.003 -0.001 0.018
H 1.991 -0.043 3.353 -0.072 0.088 0.271
H 0.145 0.216 4.385 2.641 -1.154 -3.837
H -0.726 -0.600 2.047 0.019 -0.008 -0.020
H 0.950 -1.941 0.627 -0.006 0.004 0.019
H 2.202 -0.794 1.094 0.004 -0.007 -0.011
H 1.203 1.745 -1.155 -0.004 -0.002 0.002
H 0.305 1.880 0.369 -0.019 0.012 0.004
H 2.023 1.451 0.383 0.008 -0.001 0.006
H -0.515 -1.518 -0.956 -0.002 -0.007 -0.003
H -0.940 1.408 -1.826 -0.003 -0.026 0.001
H -2.251 -1.330 -2.430 -0.003 -0.001 -0.001

Nc1nc(=O)[nH]cc1C1CC1:

20
positions, forces
N 0.616 -1.854 -1.203 4.834 1.296 1.686
C -0.437 -1.090 -0.823 0.388 0.083 0.192
N -1.636 -1.570 -1.039 -0.050 -0.055 0.002
C -2.741 -0.823 -0.715 0.086 -0.001 -0.041
O -3.890 -1.174 -0.880 -0.054 -0.017 -0.001
N -2.493 0.438 -0.143 -0.004 0.008 0.006
C -1.251 0.928 0.083 0.005 0.022 0.013
C -0.156 0.202 -0.239 -0.010 0.011 0.002
C 1.231 0.687 -0.047 -0.030 0.071 0.000
C 2.093 0.090 1.043 -0.017 -0.045 0.044
C 1.588 1.500 1.164 -0.033 -0.014 -0.037
H 0.407 -2.798 -1.472 0.163 -0.159 0.071
H 1.799 -1.581 -0.731 -5.373 -1.208 -1.944
H -3.314 0.968 0.094 0.012 -0.007 0.002
H -1.187 1.914 0.521 -0.003 -0.013 -0.005
H 1.760 0.950 -0.956 -0.004 -0.007 0.001
H 3.143 -0.056 0.840 0.051 0.011 0.012
H 1.635 -0.653 1.679 0.003 0.012 -0.002
H 0.811 1.681 1.891 0.013 -0.007 0.001
H 2.295 2.304 1.039 0.023 0.019 0.000

CS/C=C/[C@@H]1C[C@H]1B(O)O:

21
positions, forces
C -2.374 -3.626 1.197 -0.015 -0.004 -0.029
S -1.114 -2.592 1.966 -0.005 0.008 0.002
C -0.978 -1.342 0.747 0.101 -0.082 0.073
C 0.194 -0.823 0.370 2.077 -0.925 0.856
C 0.325 0.318 -0.549 0.158 -0.056 0.064
C 1.539 0.433 -1.407 -0.022 0.032 -0.031
C 1.388 1.378 -0.235 0.013 -0.007 0.010
B 1.016 2.859 -0.496 -0.008 0.005 -0.005
O 1.358 3.892 0.335 0.001 0.004 0.000
O 0.290 3.160 -1.611 0.013 -0.021 0.007
H -1.993 -4.099 0.295 -0.002 0.010 0.015
H -2.646 -4.390 1.921 0.006 -0.005 0.003
H -3.257 -3.035 0.961 0.003 -0.005 0.006
H -1.911 -0.944 0.359 0.025 0.012 -0.007
H 1.205 -1.286 0.805 -2.294 1.045 -0.972
H -0.598 0.699 -0.964 -0.032 -0.010 0.003
H 1.413 0.852 -2.394 0.005 -0.004 0.010
H 2.282 -0.346 -1.321 -0.001 -0.012 0.010
H 2.001 1.138 0.626 -0.018 0.000 -0.009
H 1.854 3.610 1.103 0.002 -0.002 -0.005
H 0.103 4.099 -1.669 -0.008 0.020 -0.003